Relaxed molecules, calculated positions (Å). Atoms in the order of the SMILES, hydrogens last

O/N=C(\Cl)Cc1ccc(F)cc1

Positions:
O1 -1.612 1.499 3.447
N2 -0.424 1.136 2.830
C3 -0.373 1.458 1.601
Cl4 -1.658 2.267 0.779
C5 0.837 1.117 0.788
C6 0.534 0.090 -0.274
C7 0.411 -1.255 0.073
C8 0.112 -2.216 -0.885
C9 -0.067 -1.806 -2.194
F10 -0.354 -2.728 -3.127
C11 0.040 -0.482 -2.575
C12 0.342 0.465 -1.602
H13 -1.471 1.202 4.350
H14 1.590 0.741 1.480
H15 1.216 2.029 0.329
H16 0.548 -1.554 1.104
H17 0.017 -3.260 -0.631
H18 -0.112 -0.208 -3.608
H19 0.426 1.506 -1.881

Angles: O1–N2–C3 113°, N2–C3–Cl4 123°, N2–C3–C5 120°, Cl4–C3–C5 117°, C3–C5–C6 112°, C5–C6–C7 120°, C5–C6–C12 121°, C7–C6–C12 119°, C6–C7–C8 121°, C7–C8–C9 118°, C8–C9–F10 119°, C8–C9–C11 122°, F10–C9–C11 119°, C9–C11–C12 118°, C6–C12–C11 121°

CS(=O)(=O)C=C=CF

Positions:
C1 1.222 -0.374 -1.628
S2 -0.445 -0.029 -1.161
O3 -0.601 1.388 -1.073
O4 -1.312 -0.819 -1.984
C5 -0.545 -0.716 0.473
C6 -0.562 0.069 1.513
C7 -0.634 0.915 2.504
F8 0.458 1.312 3.170
H9 1.892 0.161 -0.962
H10 1.322 -0.013 -2.649
H11 1.389 -1.447 -1.590
H12 -0.632 -1.794 0.519
H13 -1.553 1.347 2.869

Angles: C1–S2–O3 108°, C1–S2–O4 108°, C1–S2–C5 103°, O3–S2–O4 121°, O3–S2–C5 109°, O4–S2–C5 106°, S2–C5–C6 120°, C5–C6–C7 176°, C6–C7–F8 122°

COC(=O)[C@H]1O[C@@H]1c1ccc(F)cc1

Positions:
C1 0.732 4.138 1.919
O2 0.832 3.062 0.977
C3 0.971 1.853 1.537
O4 1.023 1.648 2.719
C5 1.014 0.792 0.484
O6 1.756 -0.370 0.823
C7 0.341 -0.490 0.765
C8 -0.231 -1.316 -0.326
C9 -1.538 -1.783 -0.221
C10 -2.107 -2.538 -1.240
C11 -1.339 -2.817 -2.355
F12 -1.877 -3.552 -3.343
C13 -0.033 -2.378 -2.486
C14 0.518 -1.622 -1.461
H15 1.636 4.194 2.519
H16 -0.122 3.985 2.573
H17 0.608 5.035 1.323
H18 1.103 1.127 -0.541
H19 -0.129 -0.578 1.739
H20 -2.117 -1.562 0.666
H21 -3.117 -2.911 -1.176
H22 0.530 -2.633 -3.371
H23 1.543 -1.283 -1.526

Angles: C1–O2–C3 114°, O2–C3–O4 125°, O2–C3–C5 110°, O4–C3–C5 125°, C3–C5–O6 115°, C3–C5–C7 118°, O6–C5–C7 59°, C5–O6–C7 63°, C5–C7–O6 59°, C5–C7–C8 121°, O6–C7–C8 117°, C7–C8–C9 120°, C7–C8–C14 121°, C9–C8–C14 119°, C8–C9–C10 121°, C9–C10–C11 118°, C10–C11–F12 119°, C10–C11–C13 122°, F12–C11–C13 119°, C11–C13–C14 119°, C8–C14–C13 121°

N#Cc1ccc(C/C=C/OC(F)(F)F)cc1

Positions:
N1 1.406 -5.109 0.354
C2 1.190 -4.025 0.007
C3 0.920 -2.684 -0.423
C4 1.906 -1.702 -0.308
C5 1.636 -0.409 -0.727
C6 0.394 -0.074 -1.267
C7 0.097 1.338 -1.684
C8 -0.478 2.190 -0.586
C9 -0.710 1.757 0.645
O10 -1.247 2.633 1.578
C11 -1.450 2.118 2.805
F12 -0.320 1.680 3.361
F13 -1.958 3.067 3.565
F14 -2.296 1.087 2.785
C15 -0.581 -1.066 -1.376
C16 -0.328 -2.364 -0.959
H17 2.870 -1.958 0.106
H18 2.398 0.354 -0.636
H19 1.011 1.811 -2.050
H20 -0.601 1.333 -2.524
H21 -0.716 3.219 -0.823
H22 -0.514 0.754 0.996
H23 -1.549 -0.818 -1.793
H24 -1.084 -3.130 -1.047

Angles: N1–C2–C3 180°, C2–C3–C4 120°, C2–C3–C16 120°, C4–C3–C16 120°, C3–C4–C5 120°, C4–C5–C6 121°, C5–C6–C7 121°, C5–C6–C15 119°, C7–C6–C15 121°, C6–C7–C8 114°, C7–C8–C9 124°, C8–C9–O10 119°, C9–O10–C11 115°, O10–C11–F12 112°, O10–C11–F13 108°, O10–C11–F14 112°, F12–C11–F13 109°, F12–C11–F14 107°, F13–C11–F14 109°, C6–C15–C16 121°, C3–C16–C15 120°